Tautomeric equilibria, calculated (isolated molecules, 298.15 K, from a machine-learned potential, ±0.7 kcal/mol)

tautomer A	tautomer B	ΔH (A to B) (kcal/mol)	ΔG (A to B) (kcal/mol)
CC(CO)NC(=O)c1ccccc1	CC(CO)N=C(O)c1ccccc1	11.6	11.7
CC(Cc1ccccc1)NC(=O)c1ccccc1	CC(Cc1ccccc1)N=C(O)c1ccccc1	12.4	12.7